Calculated reaction thermochemistry (gas phase, 298.15 K, machine-learned potential, ±0.02 eV)

reaction,type,ΔH (eV),Gibbs energy of reaction (eV)
CS(=O)CCC(N)=O + C (methane) = CC(N)=O (acetamide) + CCS(C)=O,exchange of groups with methane,0.188,-0.003
CCC1CCC(F)CC1 + C (methane) = CC (ethane) + CC1CCC(F)CC1,exchange of groups with methane,0.091,0.059
CC(CO)C[N+](=O)[O-] = CC(C=O)C[N+](=O)[O-] + [H][H] (hydrogen),loss of hydrogen from the alcohol,0.829,0.407